# Heats of reaction, calculated (gas phase, 298.15 K, machine-learned potential, ±0.8 kcal/mol)

reaction: reaction enthalpy (kcal/mol)
COCC1C=CC(S(C)(=O)=O)C=C1 + C → CC1C=CC(S(C)(=O)=O)C=C1 + COC: 6.3
COCC1C=CC(SC)C=C1 + Cl → COCC1C=CC(SC)C(Cl)C1: -13.1
COCC1C=CCC=C1 + Cl → COCC1C=CCCC1Cl: -15.0
COc1ccc(C2C=CC(C(=O)O)C=C2)cc1 → COc1ccc(C2C=CCC=C2)cc1 + O=C=O: -6.8
COc1ccc(C2C=CC(C(N)=O)C=C2)cc1 + O → COc1ccc(C2C=CC(C(=O)O)C=C2)cc1 + N: 2.2
COc1ccc(C2C=CC(OC)C=C2)cc1 + O → COc1ccc(C2C=CC(OC)C(O)C2)cc1: -10.6
COc1ccc(C2C=CCC=C2)cc1 + O → COc1ccc(C2C=CCCC2O)cc1: -10.6
CP(C)C1C=CC(CO)C=C1 + ClCl → CP(C)C1C=CC(C(O)Cl)C=C1 + Cl: -35.0